Conformers (computed, isolated molecules, atoms numbered as in the SMILES, hydrogens last, machine-learned potential, ±0.1 kcal/mol)

CC(C)(C)[C@H]1CCCc2c(O)cc3c(c21)CC[C@@H](C(N)=O)N3

conformer: shape | relative energy (kcal/mol)
- 1: C1-C2-C5-C6 179°; C9-C10-O11-H39 7°; C17-C18-C19-N20 120°; C18-C19-N20-H46 2° | 0.00
- 2: C1-C2-C5-C6 60°; C9-C10-O11-H39 7°; C17-C18-C19-N20 100°; C18-C19-N20-H46 -171° | 0.44
- 3: C1-C2-C5-C6 60°; C9-C10-O11-H39 -177°; C17-C18-C19-N20 99°; C18-C19-N20-H46 -7° | 0.51
- 4: C1-C2-C5-C6 58°; C9-C10-O11-H39 8°; C17-C18-C19-N20 -71°; C18-C19-N20-H46 -9°; hydrogen bond N22-H···O21 2.12 Å | 1.50
- 5: C1-C2-C5-C6 -61°; C9-C10-O11-H39 -177°; C17-C18-C19-N20 -36°; C18-C19-N20-H46 179° | 2.50

CP(C)[C@H]1NC(=O)[C@@H]1c1ccncc1

- 1: C1-P2-C4-N5 58°; C6-C8-C9-C10 -148° | 0.00
- 2: C1-P2-C4-N5 60°; C6-C8-C9-C10 -12° | 0.31
- 3: C1-P2-C4-N5 176°; C6-C8-C9-C10 -140° | 0.58
- 4: C1-P2-C4-N5 179°; C6-C8-C9-C10 -26° | 0.67
- 5: C1-P2-C4-N5 -66°; C6-C8-C9-C10 -30° | 0.75

C=C[C@H](O)O/C=C/C(C)C

- 1: C1-C2-C3-O4 126°; C2-C3-O4-H15 -54°; C2-C3-O5-C6 -165°; C3-O5-C6-C7 -9°; C6-C7-C8-C9 -117° | 0.00
- 2: C1-C2-C3-O4 -17°; C2-C3-O4-H15 -55°; C2-C3-O5-C6 -169°; C3-O5-C6-C7 167°; C6-C7-C8-C9 -120° | 0.28
- 3: C1-C2-C3-O4 124°; C2-C3-O4-H15 -53°; C2-C3-O5-C6 -171°; C3-O5-C6-C7 162°; C6-C7-C8-C9 118° | 0.40
- 4: C1-C2-C3-O4 -17°; C2-C3-O4-H15 -55°; C2-C3-O5-C6 -171°; C3-O5-C6-C7 170°; C6-C7-C8-C9 -1° | 0.64
- 5: C1-C2-C3-O4 124°; C2-C3-O4-H15 -55°; C2-C3-O5-C6 -171°; C3-O5-C6-C7 174°; C6-C7-C8-C9 -123° | 0.74